Electron affinities of radicals, computed (isolated molecules, 298.15 K, from a machine-learned potential, ±0.02 eV):

radical	anion	electron affinity (eV)
[NH]CNC(=O)c1cccc(S)c1	[NH-]CNC(=O)c1cccc(S)c1	1.524
NCNC(=O)c1cccc([S])c1	NCNC(=O)c1cccc([S-])c1	2.600
NC[N]C(=O)c1cccc(S)c1	NC[N-]C(=O)c1cccc(S)c1	3.188